Enthalpies of isomers of C15H18N2OS (computed, isolated molecules, 298.15 K, from a machine-learned potential, ±0.8 kcal/mol)

isomer: ΔH relative to the lowest isomer listed (kcal/mol)
c1ccc2c(CCC[C@]34NC[C@H]3NCO4)csc2c1: 28.5
CSc1cc(Oc2ncccn2)ccc1C(C)(C)C: 17.8
CCc1cc(N(C)c2ccc(O)nc2)ccc1SC: 11.6
O[C@H]1SCC[C@H]1CCCc1ncnc2ccccc12: 0.0